## Computed conformers (gas phase, atoms numbered as in the SMILES, hydrogens last, machine-learned potential, ±0.004 eV)

### COC[C@H](CC(C)C)C(=O)O

conformer: shape, ΔE (eV)
- 1: C1-O2-C3-C4 67°; O2-C3-C4-C5 172°; C3-C4-C5-C6 -176°; C4-C5-C6-C7 -58°; C3-C4-C9-O10 -116°, 0.000
- 2: C1-O2-C3-C4 174°; O2-C3-C4-C5 53°; C3-C4-C5-C6 54°; C4-C5-C6-C7 -178°; C3-C4-C9-O10 -28°, 0.015
- 3: C1-O2-C3-C4 -71°; O2-C3-C4-C5 -57°; C3-C4-C5-C6 -180°; C4-C5-C6-C7 -62°; C3-C4-C9-O10 62°, 0.023
- 4: C1-O2-C3-C4 179°; O2-C3-C4-C5 -67°; C3-C4-C5-C6 161°; C4-C5-C6-C7 -175°; C3-C4-C9-O10 -105°, 0.044
- 5: C1-O2-C3-C4 -173°; O2-C3-C4-C5 -170°; C3-C4-C5-C6 100°; C4-C5-C6-C7 -59°; C3-C4-C9-O10 36°, 0.046

### C=C(CC)CO/C=C/c1ccc(C(F)(F)F)cc1

- 1: C1-C2-C3-C4 2°; C1-C2-C5-O6 124°; C2-C5-O6-C7 177°; C5-O6-C7-C8 2°; C7-C8-C9-C10 -157°, 0.000
- 2: C1-C2-C3-C4 -120°; C1-C2-C5-O6 -129°; C2-C5-O6-C7 -177°; C5-O6-C7-C8 0°; C7-C8-C9-C10 -7°, 0.004
- 3: C1-C2-C3-C4 -2°; C1-C2-C5-O6 -2°; C2-C5-O6-C7 -179°; C5-O6-C7-C8 -2°; C7-C8-C9-C10 -23°, 0.016
- 4: C1-C2-C3-C4 -122°; C1-C2-C5-O6 -131°; C2-C5-O6-C7 64°; C5-O6-C7-C8 178°; C7-C8-C9-C10 160°, 0.032
- 5: C1-C2-C3-C4 -116°; C1-C2-C5-O6 -6°; C2-C5-O6-C7 -178°; C5-O6-C7-C8 -2°; C7-C8-C9-C10 160°, 0.035

### C=C(CC)CO/C=C\c1ccc(C(F)(F)F)cc1

- 1: C1-C2-C3-C4 0°; C1-C2-C5-O6 126°; C2-C5-O6-C7 -68°; C5-O6-C7-C8 174°; C7-C8-C9-C10 0°, 0.000
- 2: C1-C2-C3-C4 -3°; C1-C2-C5-O6 -130°; C2-C5-O6-C7 68°; C5-O6-C7-C8 -160°; C7-C8-C9-C10 173°, 0.001
- 3: C1-C2-C3-C4 -124°; C1-C2-C5-O6 -135°; C2-C5-O6-C7 68°; C5-O6-C7-C8 -154°; C7-C8-C9-C10 -8°, 0.001
- 4: C1-C2-C3-C4 -123°; C1-C2-C5-O6 -134°; C2-C5-O6-C7 66°; C5-O6-C7-C8 -174°; C7-C8-C9-C10 -1°, 0.002
- 5: C1-C2-C3-C4 -2°; C1-C2-C5-O6 -123°; C2-C5-O6-C7 -166°; C5-O6-C7-C8 -175°; C7-C8-C9-C10 -177°, 0.038

### F/C(=C/c1ccccc1)C1CC1

- 1: C2-C3-C4-C5 -42°; F1-C2-C10-C11 26°, 0.000
- 2: C2-C3-C4-C5 -35°; F1-C2-C10-C11 135°, 0.047